**Computed bond dissociation enthalpies of O=C(O)CCC(=O)C=CO (gas phase, 298.15 K, some bonds left out, ±0.5 kcal/mol)**

bond: radicals formed | bond dissociation enthalpy (kcal/mol)
C-O: [CH]=CC(=O)CCC(=O)O + hydroxyl radical ([OH]) | 119.8
C-H: O=C(O)CCC(=O)[C]=CO + hydrogen atom ([H]) | 116.4
O-H: [O]C(=O)CCC(=O)C=CO + hydrogen atom ([H]) | 110.4
C-O: O=[C]CCC(=O)C=CO + hydroxyl radical ([OH]) | 110.2
C-C: O=[C]CCC(=O)O + [CH]=CO | 108.7
C-H: O=C(O)[CH]CC(=O)C=CO + hydrogen atom ([H]) | 95.4
O-H: [O]C=CC(=O)CCC(=O)O + hydrogen atom ([H]) | 94.5
C-C: O=[C]O + [CH2]CC(=O)C=CO | 93.9
C-H: O=C([CH]CC(=O)O)C=CO + hydrogen atom ([H]) | 92.7
C-C: [CH2]CC(=O)O + O=[C]C=CO | 89.3
C-C: [CH2]C(=O)O + [CH2]C(=O)C=CO | 81.3